A relaxed molecule: computed positions (Å); atoms in no particular order

C1: at (-1.033, -0.551, 0.145)
H2: at (0.834, -0.384, 1.187)
H3: at (-1.621, -1.754, -2.198)
H4: at (-1.569, -0.022, -0.644)
H5: at (-1.114, -3.472, -1.733)
H6: at (2.044, 0.341, -0.711)
C7: at (0.313, 0.143, 0.374)
H8: at (-0.175, 2.412, -1.319)
H9: at (1.722, 3.552, 1.287)
H10: at (0.683, -2.630, 1.092)
C11: at (1.726, 2.518, 0.946)
P12: at (0.017, 1.849, 1.056)
H13: at (-0.936, -2.885, 1.713)
H14: at (-1.760, 2.418, -0.511)
H15: at (2.115, 2.490, -0.072)
C16: at (-1.220, -2.432, -1.455)
H17: at (-1.621, -0.474, 1.064)
N18: at (1.068, 0.138, -0.875)
C19: at (-0.708, 2.682, -0.410)
C20: at (-0.885, -1.999, -0.238)
H21: at (2.386, 1.953, 1.606)
H22: at (1.018, -0.780, -1.305)
H23: at (-0.299, -3.949, 0.449)
C24: at (-0.330, -2.921, 0.807)
H25: at (-0.651, 3.759, -0.255)

SMILES: C=C(C)C[C@@H](N)P(C)C